## Electron affinities of radicals, computed (isolated molecules, 298.15 K, ±0.5 kcal/mol)

{"radical": "CC(C)CNC(=O)N[CH]C(=O)O", "anion": "CC(C)CNC(=O)N[CH-]C(=O)O", "electron_affinity_kcal_per_mol": 35.8}
{"radical": "CC(C)CNC(=O)[N]CC(=O)O", "anion": "CC(C)CNC(=O)[N-]CC(=O)O", "electron_affinity_kcal_per_mol": 76.7}
{"radical": "CC(C)C[N]C(=O)NCC(=O)O", "anion": "CC(C)C[N-]C(=O)NCC(=O)O", "electron_affinity_kcal_per_mol": 77.5}
{"radical": "CC(C)CNC(=O)NCC([O])=O", "anion": "CC(C)CNC(=O)NCC(=O)[O-]", "electron_affinity_kcal_per_mol": 95.0}